Distorted molecules: calculated positions (Å), displacements from the relaxed shape (Å), forces (eV/Å, ±0.009) and work on the way back, half of force times distance (eV); atoms in the order of the SMILES, hydrogens last

## O=C(/C=C/Br)OCOc1ccccc1

atom x y z dx dy dz Fx Fy Fz work
O1 -2.831 0.955 -1.232 0.011 -0.011 -0.051 4.854 -3.442 -2.799 -0.117
C2 -1.771 0.450 -1.856 0.050 -0.164 -0.150 -3.241 5.538 2.158 0.697
C3 -1.121 1.464 -2.980 0.060 0.206 -0.107 4.003 -7.729 1.857 0.775
C4 -1.864 2.351 -3.536 -0.108 0.012 -0.140 -1.007 1.272 0.731 -0.011
Br5 -1.137 3.355 -4.841 -0.100 0.096 0.013 0.259 1.276 -1.449 -0.039
O6 -1.021 -0.603 -1.450 0.065 -0.150 -0.146 -1.657 0.216 1.901 0.209
C7 -1.514 -1.215 -0.086 0.028 -0.126 0.026 -1.353 2.066 -0.253 0.152
O8 -0.963 -0.498 1.143 0.143 -0.078 0.121 -17.278 -1.716 -6.105 1.538
C9 0.149 -0.418 1.356 -0.067 0.127 -0.018 19.455 -2.717 0.863 0.832
C10 1.367 -1.217 0.582 0.177 -0.092 0.012 -25.012 2.901 -10.229 2.408
C11 2.340 -1.225 1.162 -0.160 -0.023 0.119 18.131 -6.433 -4.595 1.650
C12 2.862 -0.740 2.123 0.024 -0.043 -0.167 4.760 7.755 18.377 1.644
C13 1.889 -0.053 3.148 0.037 0.054 0.069 -1.524 -4.412 -12.567 0.581
C14 0.596 0.096 2.532 0.051 0.126 -0.093 2.459 -0.056 2.147 0.041
H15 -0.002 0.981 -3.359 0.260 0.140 -0.105 -3.384 1.942 0.901 0.351
H16 -2.758 2.635 -3.010 -0.086 -0.116 -0.007 -0.540 0.100 -0.490 -0.019
H17 -1.066 -2.212 -0.133 0.081 -0.111 0.027 -0.363 0.310 0.196 0.029
H18 -2.728 -1.078 -0.032 -0.102 -0.007 0.048 3.523 -0.389 -0.086 0.180
H19 0.874 -1.417 -0.428 -0.081 0.074 -0.011 2.208 -0.435 1.154 0.112
H20 3.330 -1.511 0.527 0.073 0.142 0.109 -2.007 -0.533 0.346 0.092
H21 3.979 -0.830 2.567 0.122 -0.074 -0.077 -2.735 0.020 -1.619 0.105
H22 2.240 0.246 3.956 0.138 -0.046 -0.096 2.387 2.912 7.295 0.252
H23 -0.233 0.388 3.042 0.003 -0.030 -0.181 -1.938 1.552 2.268 0.231

Sum of the work: 11.696 eV. Energy above the relaxed shape: 11.641 eV

## CCCC(=C=O)c1cccs1

atom x y z dx dy dz Fx Fy Fz work
C1 -1.980 -1.653 0.789 0.006 0.036 0.024 0.400 0.648 -2.699 0.020
C2 -0.608 -1.548 1.110 -0.107 0.028 0.034 4.874 -0.610 -1.147 0.289
C3 0.251 -1.563 -0.184 -0.112 0.010 0.001 4.626 -1.078 3.073 0.263
C4 0.231 -0.415 -1.035 0.107 -0.047 0.036 -4.405 -1.910 -5.925 0.297
C5 -0.539 -0.643 -2.242 -0.047 -0.089 -0.018 1.589 1.561 2.186 0.126
O6 -1.079 -0.743 -3.274 -0.043 0.003 -0.040 0.599 -0.272 0.962 0.033
C7 0.484 0.870 -0.622 -0.069 -0.094 0.032 2.550 4.498 2.152 0.265
C8 1.364 1.182 0.449 -0.018 -0.091 0.056 -4.255 7.576 -5.887 0.471
C9 1.567 2.740 0.473 -0.044 0.068 -0.050 5.408 -5.810 7.945 0.515
C10 0.910 3.379 -0.370 -0.044 -0.024 0.049 -2.894 5.867 -4.736 0.123
S11 0.018 2.417 -1.404 -0.021 0.020 0.064 -1.358 -2.281 -1.249 0.049
H12 -2.388 -0.851 0.247 -0.062 -0.011 0.073 -0.247 1.299 -0.615 0.022
H13 -2.124 -2.489 0.208 0.073 0.109 0.009 -0.439 -2.067 -1.505 0.135
H14 -2.509 -1.792 1.586 0.068 -0.074 -0.093 -3.453 -0.618 4.790 0.317
H15 -0.108 -2.349 1.669 0.080 0.065 -0.033 -0.996 -0.306 0.180 0.053
H16 -0.271 -0.696 1.614 0.042 -0.029 -0.035 -0.179 1.616 0.975 0.044
H17 1.494 -1.659 0.161 0.072 -0.062 0.079 -3.179 0.126 -0.606 0.142
H18 0.128 -2.472 -0.709 -0.040 0.009 0.048 -0.400 -0.927 -0.701 0.013
H19 1.761 0.490 0.964 -0.058 -0.040 -0.079 3.085 -4.435 4.001 0.159
H20 2.264 3.173 1.323 0.029 0.062 0.037 -1.560 -0.756 -2.030 0.084
H21 0.865 4.506 -0.631 -0.083 0.036 -0.073 0.232 -2.119 0.835 0.078

Sum of the work: 3.498 eV. Energy above the relaxed shape: 3.567 eV

## CP(C)C(=O)CB(O)O

atom x y z dx dy dz Fx Fy Fz work
C1 0.202 -0.275 -2.356 0.096 -0.036 0.019 -0.483 -0.142 -2.988 0.049
P2 0.522 -1.209 -0.851 -0.156 -0.001 0.066 6.536 2.178 -0.459 0.526
C3 -0.401 -2.596 -0.933 0.077 0.027 0.021 -6.259 0.607 1.414 0.218
C4 -0.103 -0.286 0.585 0.020 -0.069 0.164 9.985 7.988 -12.979 1.240
O5 -0.819 -0.836 1.171 0.022 -0.082 -0.082 -11.406 -7.307 11.774 0.309
C6 0.280 1.175 0.457 0.074 -0.076 -0.045 -6.683 1.515 4.543 0.407
B7 0.260 1.848 2.009 -0.178 0.069 0.026 5.451 0.682 -5.167 0.529
O8 0.044 1.079 2.995 0.163 -0.099 -0.065 -0.644 0.110 4.395 0.201
O9 1.237 2.798 2.099 0.032 -0.095 -0.040 -0.863 1.391 -0.054 0.079
H10 0.580 0.783 -2.466 -0.029 0.057 -0.060 0.672 -1.531 0.151 0.058
H11 -0.838 -0.034 -2.436 0.135 0.052 -0.064 -1.280 -0.220 0.055 0.094
H12 0.359 -0.980 -3.366 -0.023 -0.192 -0.092 0.162 1.995 2.706 0.318
H13 -0.509 -3.059 0.062 -0.134 0.126 0.090 0.492 -0.417 -0.825 0.096
H14 -1.481 -2.008 -0.982 0.031 0.291 0.072 1.549 -1.988 -0.152 0.271
H15 -0.339 -3.152 -1.821 -0.126 0.121 -0.035 0.364 -1.128 -0.675 0.079
H16 1.037 1.412 -0.188 0.001 -0.103 -0.034 1.666 0.723 -1.458 0.012
H17 -0.831 1.750 0.228 -0.157 -0.032 0.109 2.757 -1.631 -0.455 0.215
H18 -0.629 0.532 2.719 -0.017 0.139 -0.060 -2.321 -2.859 -0.227 0.172
H19 1.204 3.281 2.922 -0.056 0.129 -0.140 0.305 0.033 0.401 0.034

Sum of the work: 4.906 eV. Energy above the relaxed shape: 5.066 eV

## C=C[C@H](N/C=C/CC)OC(F)(F)F

atom x y z dx dy dz Fx Fy Fz work
C1 2.147 3.013 0.299 0.000 0.000 0.000 0.013 0.005 -0.011 0.000
C2 1.054 2.773 1.017 0.000 0.000 0.000 -0.010 0.008 0.003 0.000
C3 0.296 1.481 0.989 0.000 0.000 0.000 -0.012 0.028 0.032 0.000
N4 0.575 0.703 -0.150 0.000 0.000 0.000 0.004 -0.150 0.244 0.000
C5 0.094 -0.614 -0.192 0.000 0.000 0.000 0.047 -1.639 3.212 0.000
C6 -0.300 -1.254 -1.293 0.000 0.000 0.000 -0.009 -0.172 0.270 0.000
C7 -0.699 -2.696 -1.309 0.000 0.000 0.000 0.002 -0.030 -0.075 0.000
C8 0.239 -3.551 -2.159 0.000 0.000 0.000 -0.015 0.018 -0.011 0.000
O9 -1.138 1.849 1.046 0.000 0.000 0.000 0.012 -0.015 -0.015 0.000
C10 -1.791 1.464 2.139 0.000 0.000 0.000 -0.027 -0.031 0.011 0.000
F11 -3.048 1.862 2.054 0.000 0.000 0.000 0.013 0.002 -0.010 0.000
F12 -1.788 0.133 2.312 0.000 0.000 0.000 -0.016 0.034 0.012 0.000
F13 -1.264 1.982 3.262 0.000 0.000 0.000 0.012 0.012 0.007 0.000
H14 2.562 2.266 -0.362 0.000 0.000 0.000 0.001 -0.008 -0.006 0.000
H15 2.655 3.963 0.372 0.000 0.000 0.000 -0.002 0.004 0.004 0.000
H16 0.656 3.517 1.693 0.000 0.000 0.000 -0.001 -0.001 0.001 0.000
H17 0.503 0.887 1.880 0.000 0.000 0.000 0.000 -0.007 -0.022 0.000
H18 0.456 1.213 -1.014 0.000 0.000 0.000 -0.016 -0.034 -0.014 0.000
H19 0.106 -1.216 0.961 0.002 -0.101 0.193 -0.013 1.924 -3.681 0.452
H20 -0.310 -0.722 -2.240 0.000 0.000 0.000 0.001 0.043 0.017 0.000
H21 -1.715 -2.789 -1.700 0.000 0.000 0.000 0.000 0.007 -0.002 0.000
H22 -0.722 -3.074 -0.287 0.000 0.000 0.000 0.006 0.014 0.021 0.000
H23 0.278 -3.180 -3.184 0.000 0.000 0.000 0.003 -0.010 0.012 0.000
H24 1.251 -3.526 -1.757 0.000 0.000 0.000 0.005 0.000 0.001 0.000
H25 -0.094 -4.587 -2.190 0.000 0.000 0.000 0.003 -0.003 0.001 0.000

Sum of the work: 0.452 eV. Energy above the relaxed shape: 0.553 eV